## Calculated isomers of C6H10O3 (isolated molecules, 298.15 K, ±0.19 kcal/mol)

isomer,enthalpy above the lowest of these (kcal/mol)
C/C(=C/CC(=O)O)CO,0.0
C/C(=C\CC(=O)O)CO,1.5